Computed geometry (isolated molecules, Å, at the energy minimum)

C=Cc1nccnc1Nc1nnon1, C7H6N6O

Rotational constants (GHz): 1.324, 0.503, 0.402

20
C=Cc1nccnc1Nc1nnon1
H -0.020 1.102 -1.660
H -1.359 3.127 -1.580
C 0.115 0.807 0.494
H 1.607 -0.848 3.533
C 1.155 -0.392 2.664
N -1.322 -1.274 -1.395
N -0.083 1.383 1.684
N 1.328 -1.007 1.494
N -0.973 -2.730 -3.056
C 0.785 -0.429 0.433
C 0.416 0.780 2.758
H -1.386 3.043 0.275
H 1.746 -1.774 -0.731
O -1.927 -2.000 -2.391
C -1.067 2.627 -0.669
H 0.244 1.255 3.714
C -0.331 1.514 -0.711
N 0.988 -1.110 -0.788
N 0.149 -2.488 -2.546
C -0.066 -1.587 -1.521

C=Cc1nccnc1OCC, C8H10N2O

Rotational constants (GHz): 1.608, 0.885, 0.575

21
C=Cc1nccnc1OCC
H 2.954 -2.205 1.708
C -0.465 0.661 -2.161
N 1.214 -1.103 1.900
H -0.460 -0.318 -2.640
C -0.818 0.199 2.015
C 0.290 -0.399 1.261
H 0.486 1.144 -2.385
C -1.642 1.497 -2.592
H -1.598 1.666 -3.667
H -1.780 0.528 3.856
H -0.225 -0.486 3.913
C 0.385 -0.233 -0.146
H 3.087 -1.884 -0.771
C 2.208 -1.632 1.176
N 1.360 -0.748 -0.863
H -1.634 2.461 -2.089
H -2.577 0.992 -2.360
C 2.282 -1.457 -0.190
O -0.578 0.488 -0.742
H -1.541 0.757 1.439
C -0.949 0.073 3.338